# Reaction thermochemistry, calculated (isolated molecules, 298.15 K, machine-learned potential, ±3 kJ/mol)

| reaction | heat of reaction (kJ/mol) |
| --- | --- |
| NC(Br)NC(=O)c1ccccc1Cl + hydrogen chloride (Cl) = NC(Br)NC(=O)c1ccccc1 + chlorine (ClCl) | 114 |